Computed conformers (gas phase, atoms numbered as in the SMILES, hydrogens last, from a machine-learned potential, ±0.4 kJ/mol):

**C=CC[C@H](O)[C@H](O)CO**

| conformer | shape | energy above the lowest (kJ/mol) |
| --- | --- | --- |
| 1 | C1-C2-C3-C4 -124°; C2-C3-C4-O5 -176°; C3-C4-O5-H16 -69°; C3-C4-C6-O7 175°; C4-C6-O7-H18 -24°; hydrogen bond O5-H···O9 2.07 Å; hydrogen bond O7-H···O5 2.11 Å | 0.0 |
| 2 | C1-C2-C3-C4 -119°; C2-C3-C4-O5 -68°; C3-C4-O5-H16 168°; C3-C4-C6-O7 -179°; C4-C6-O7-H18 -103°; hydrogen bond O7-H···O9 2.17 Å; hydrogen bond O9-H···O5 2.07 Å | 1.3 |
| 3 | C1-C2-C3-C4 106°; C2-C3-C4-O5 -62°; C3-C4-O5-H16 43°; C3-C4-C6-O7 -59°; C4-C6-O7-H18 -160°; hydrogen bond O7-H···O9 2.19 Å | 2.0 |
| 4 | C1-C2-C3-C4 -125°; C2-C3-C4-O5 -174°; C3-C4-O5-H16 -68°; C3-C4-C6-O7 176°; C4-C6-O7-H18 -36°; hydrogen bond O5-H···O9 1.98 Å; hydrogen bond O7-H···O5 2.15 Å | 3.6 |
| 5 | C1-C2-C3-C4 -122°; C2-C3-C4-O5 -65°; C3-C4-O5-H16 -68°; C3-C4-C6-O7 176°; C4-C6-O7-H18 -36°; hydrogen bond O5-H···O9 1.99 Å; hydrogen bond O7-H···O5 2.16 Å | 5.2 |

**C[Si](C)(C)[C@H](O)/C=C/C(=O)[SiH3]**

| conformer | shape | energy above the lowest (kJ/mol) |
| --- | --- | --- |
| 1 | C1-Si2-C5-O6 -61°; Si2-C5-O6-H22 -179°; Si2-C5-C7-C8 106°; C7-C8-C9-O10 -178° | 0.0 |
| 2 | C1-Si2-C5-O6 66°; Si2-C5-O6-H22 178°; Si2-C5-C7-C8 -98°; C7-C8-C9-O10 -180° | 4.3 |
| 3 | C1-Si2-C5-O6 62°; Si2-C5-O6-H22 -178°; Si2-C5-C7-C8 107°; C7-C8-C9-O10 0° | 6.0 |
| 4 | C1-Si2-C5-O6 59°; Si2-C5-O6-H22 180°; Si2-C5-C7-C8 105°; C7-C8-C9-O10 0° | 6.1 |
| 5 | C1-Si2-C5-O6 -57°; Si2-C5-O6-H22 58°; Si2-C5-C7-C8 111°; C7-C8-C9-O10 6° | 10.9 |

**C[Si](C)(C)[C@H](O)/C=C\C(=O)[SiH3]**

| conformer | shape | energy above the lowest (kJ/mol) |
| --- | --- | --- |
| 1 | C1-Si2-C5-O6 -176°; Si2-C5-O6-H22 -80°; Si2-C5-C7-C8 97°; C7-C8-C9-O10 -6°; hydrogen bond O6-H···O10 1.75 Å | 0.0 |
| 2 | C1-Si2-C5-O6 -177°; Si2-C5-O6-H22 -79°; Si2-C5-C7-C8 99°; C7-C8-C9-O10 -10°; hydrogen bond O6-H···O10 1.75 Å | 0.1 |
| 3 | C1-Si2-C5-O6 62°; Si2-C5-O6-H22 -80°; Si2-C5-C7-C8 98°; C7-C8-C9-O10 -8°; hydrogen bond O6-H···O10 1.75 Å | 0.1 |
| 4 | C1-Si2-C5-O6 -62°; Si2-C5-O6-H22 169°; Si2-C5-C7-C8 -92°; C7-C8-C9-O10 13° | 2.3 |
| 5 | C1-Si2-C5-O6 180°; Si2-C5-O6-H22 59°; Si2-C5-C7-C8 -89°; C7-C8-C9-O10 13° | 6.0 |